**Bonds broken and formed, calculated (isolated molecules, 298.15 K, bond dissociation enthalpies in kJ/mol, from a machine-learned potential, ±2 kJ/mol)**

O=C(O)c1nonc1F + hydrogen chloride (Cl) -> O=C(O)Cl + Fc1cnon1
Broken: C-C in O=C(O)c1nonc1F 450.2, Cl-H in hydrogen chloride (Cl) 431.1
Formed: C-Cl in O=C(O)Cl 352.0, C-H in Fc1cnon1 506.1
ΔH = 881.3 - 858.1 = 23.2 kJ/mol

CC1CC([N+](=O)[O-])OC1=O + hydrogen sulfide (S) -> O=C1OC([N+](=O)[O-])CC1S + methane (C)
Broken: C-C in CC1CC([N+](=O)[O-])OC1=O 361.5, S-H in hydrogen sulfide (S) 380.5
Formed: C-S in O=C1OC([N+](=O)[O-])CC1S 284.6, C-H in methane (C) 438.0
ΔH = 742.0 - 722.6 = 19.4 kJ/mol